Calculated positions (Å) and forces (eV/Å, ±0.009), distorted molecules. Atoms in the order of the SMILES, hydrogens last

COC(=O)[C@H]1C(=O)N[C@@H]1C1CC1

Energy above the relaxed shape: 7.942 eV

atom  x (Å)   y (Å)   z (Å)   Fx (eV/Å)  Fy (eV/Å)  Fz (eV/Å)
C1    0.390   -1.560  3.633   11.213     1.452      -4.170
O2    0.522   -1.587  2.154   1.303      -1.075     -0.162
C3    -0.066  -0.625  1.463   -2.677     -0.481     4.436
O4    -0.738  0.130   2.176   0.417      0.874      -2.655
C5    -0.019  -0.943  0.008   -13.852    7.932      4.022
C6    -1.329  -1.622  -0.428  -1.344     -4.042     -0.074
O7    -1.918  -2.732  -0.282  2.076      4.028      -0.516
N8    -1.551  -0.502  -1.157  -11.690    -5.163     -5.415
C9    -0.655  0.283   -0.771  13.104     0.459      -2.364
C10   0.512   0.673   -1.889  -5.989     13.255     11.242
C11   1.352   1.977   -1.598  -5.683     -0.862     6.717
C12   0.220   2.164   -2.418  5.279      -4.326     -4.803
H13   -0.464  -1.796  3.867   -9.092     -1.406     2.674
H14   0.904   -0.599  3.965   -1.247     -1.513     0.086
H15   1.028   -2.480  3.763   -0.365     1.215      0.802
H16   0.761   -1.307  -0.044  13.549     -6.279     -2.737
H17   -2.407  -0.298  -1.817  2.181      -0.551     1.939
H18   -0.784  1.092   -0.248  -1.321     4.336      3.122
H19   0.700   0.078   -2.490  3.671      -9.921     -9.911
H20   1.236   2.422   -0.523  0.405      -1.196     -1.823
H21   2.258   1.919   -1.871  6.297      0.145      -2.482
H22   0.544   2.323   -3.447  -0.629     -0.105     -0.087
H23   -0.583  2.611   -2.188  -5.605     3.224      2.161

C=C(C)[C@H]1N[C@H]1CC

Energy above the relaxed shape: 0.652 eV

atom  x (Å)   y (Å)   z (Å)   Fx (eV/Å)  Fy (eV/Å)  Fz (eV/Å)
C1    1.121   1.082   -1.721  -7.031     -4.998     -6.652
C2    0.488   -0.158  -1.550  1.867      2.434      0.651
C3    -0.487  -0.826  -2.473  0.190      0.377      -0.093
C4    0.790   -0.921  -0.312  -0.109     -0.180     -0.017
N5    1.487   -0.233  0.780   -0.008     0.008      -0.032
C6    0.095   -0.667  0.980   -0.010     -0.034     0.046
C7    -0.913  0.428   1.170   -0.010     -0.018     0.017
C8    -0.841  1.007   2.576   -0.031     0.002      -0.005
H9    1.728   1.473   -1.102  4.175      2.644      4.296
H10   0.799   1.568   -2.711  0.892      -0.282     1.721
H11   -1.447  -0.974  -1.975  0.021      0.028      0.030
H12   -0.650  -0.234  -3.371  -0.020     0.002      -0.028
H13   -0.128  -1.813  -2.772  0.035      0.032      0.029
H14   1.060   -1.958  -0.489  0.006      -0.036     0.033
H15   2.128   -0.872  1.234   -0.003     -0.007     0.002
H16   -0.051  -1.539  1.611   0.002      0.006      0.008
H17   -1.913  0.029   0.976   0.008      0.002      0.004
H18   -0.726  1.207   0.432   -0.003     0.015      -0.008
H19   -1.038  0.240   3.327   0.003      0.009      -0.004
H20   0.151   1.415   2.762   0.011      0.003      0.004
H21   -1.571  1.804   2.714   0.014      -0.009     0.000

OB(O)c1ccc(Br)s1

Energy above the relaxed shape: 1.279 eV

atom  x (Å)   y (Å)   z (Å)   Fx (eV/Å)  Fy (eV/Å)  Fz (eV/Å)
O1    -0.642  -0.426  -2.463  0.015      -0.096     -5.306
B2    0.185   0.239   -1.697  1.176      1.932      3.479
O3    1.104   1.260   -1.914  -0.107     -0.903     -4.443
C4    -0.056  -0.055  -0.193  0.493      0.516      1.884
C5    0.508   0.494   0.969   1.214      0.946      -2.842
C6    0.033   -0.042  2.190   6.025      5.668      0.810
C7    -0.844  -0.890  1.964   -6.403     -6.333     0.024
Br8   -1.767  -1.927  3.330   0.452      0.539      -0.784
S9    -1.224  -1.185  0.323   -0.594     -0.670     -0.028
H10   -0.440  -0.198  -3.449  -0.930     -0.869     2.443
H11   1.255   1.332   -2.957  -0.280     0.110      3.444
H12   1.297   1.262   0.786   -0.700     -0.696     0.796
H13   0.513   0.273   3.095   -0.359     -0.146     0.526

O=S(=O)(O)O/C=C/Cl

Energy above the relaxed shape: 1.990 eV

atom  x (Å)   y (Å)   z (Å)   Fx (eV/Å)  Fy (eV/Å)  Fz (eV/Å)
O1    2.312   -0.146  1.590   -5.385     -1.535     -1.816
S2    0.949   -0.631  1.064   3.589      0.207      2.385
O3    -0.087  -1.275  1.880   2.481      1.389      -2.086
O4    1.347   -1.663  -0.165  -0.848     1.635      1.246
O5    0.246   0.695   0.337   6.031      -2.206     3.669
C6    -0.925  0.411   -0.143  0.527      1.383      -0.868
C7    -1.084  1.171   -1.145  -5.622     0.370      -4.256
Cl8   -2.802  1.080   -1.773  1.327      0.472      0.089
H9    2.190   -1.295  -0.487  -0.154     -0.223     0.060
H10   -1.598  0.031   0.477   -2.919     -2.145     2.021
H11   -0.443  1.739   -1.739  0.974      0.653      -0.443